## Conformers, calculated (isolated molecules, atoms numbered as in the SMILES, hydrogens last, machine-learned potential, ±0.1 kcal/mol)

### O/N=C/c1cncc(OCc2ccccc2)n1

conformer	shape	ΔE (kcal/mol)
1	H18-O1-N2-C3 179°; N2-C3-C4-C5 -3°; C7-C8-O9-C10 -173°; C8-O9-C10-C11 74°; O9-C10-C11-C12 -123°	0.00
2	H18-O1-N2-C3 180°; N2-C3-C4-C5 -1°; C7-C8-O9-C10 175°; C8-O9-C10-C11 -77°; O9-C10-C11-C12 -63°	0.03
3	H18-O1-N2-C3 -180°; N2-C3-C4-C5 0°; C7-C8-O9-C10 180°; C8-O9-C10-C11 -180°; O9-C10-C11-C12 89°	0.42
4	H18-O1-N2-C3 -179°; N2-C3-C4-C5 2°; C7-C8-O9-C10 -180°; C8-O9-C10-C11 -179°; O9-C10-C11-C12 -80°	0.44
5	H18-O1-N2-C3 180°; N2-C3-C4-C5 -177°; C7-C8-O9-C10 174°; C8-O9-C10-C11 -76°; O9-C10-C11-C12 -71°	0.81

### O/N=C\c1cncc(OCc2ccccc2)n1

conformer	shape	ΔE (kcal/mol)
1	H18-O1-N2-C3 0°; N2-C3-C4-C5 -178°; C7-C8-O9-C10 176°; C8-O9-C10-C11 -73°; O9-C10-C11-C12 137°; hydrogen bond O1-H···N17 1.78 Å	0.00
2	H18-O1-N2-C3 -180°; N2-C3-C4-C5 -1°; C7-C8-O9-C10 174°; C8-O9-C10-C11 -75°; O9-C10-C11-C12 -58°	0.64
3	H18-O1-N2-C3 -180°; N2-C3-C4-C5 -1°; C7-C8-O9-C10 -176°; C8-O9-C10-C11 76°; O9-C10-C11-C12 61°	0.67
4	H18-O1-N2-C3 0°; N2-C3-C4-C5 -180°; C7-C8-O9-C10 -180°; C8-O9-C10-C11 180°; O9-C10-C11-C12 -82°; hydrogen bond O1-H···N17 1.77 Å	1.10

### O/N=C/c1cncc2c1NCCC2

conformer	shape	ΔE (kcal/mol)
1	H14-O1-N2-C3 -180°; N2-C3-C4-C5 -180°; hydrogen bond N10-H···N2 1.97 Å	0.00
2	H14-O1-N2-C3 -179°; N2-C3-C4-C5 32°	6.14
3	H14-O1-N2-C3 179°; N2-C3-C4-C5 -32°	6.65

### O/N=C\c1cncc2c1NCCC2

conformer	shape	ΔE (kcal/mol)
1	H14-O1-N2-C3 176°; N2-C3-C4-C5 -139°; hydrogen bond N10-H···O1 1.92 Å	0.00
2	H14-O1-N2-C3 176°; N2-C3-C4-C5 -140°; hydrogen bond N10-H···O1 1.91 Å	0.40
3	H14-O1-N2-C3 -177°; N2-C3-C4-C5 -42°	1.99
4	H14-O1-N2-C3 -178°; N2-C3-C4-C5 -39°	2.51

### O/N=C/c1cncc2cnccc12

conformer	shape	ΔE (kcal/mol)
1	H14-O1-N2-C3 -180°; N2-C3-C4-C5 -180°	0.00
2	H14-O1-N2-C3 -180°; N2-C3-C4-C5 8°	1.59

### O/N=C\c1cncc2cnccc12

conformer	shape	ΔE (kcal/mol)
1	H14-O1-N2-C3 -176°; N2-C3-C4-C5 -36°	0.00
2	H14-O1-N2-C3 -178°; N2-C3-C4-C5 123°	0.05